A distorted molecule: calculated positions (Å) and forces (eV/Å, ±0.009); atoms in the order of the SMILES, hydrogens last

## CC(=O)C/C=C/C=C\C=C/CC#N

Energy above the relaxed shape: 5.42 eV

atom x y z Fx Fy Fz
C1 2.65 0.81 2.65 6.38 -4.47 2.48
C2 1.69 1.35 1.85 -9.80 2.97 3.35
O3 0.56 1.72 2.53 4.78 -1.26 -3.57
C4 1.69 1.45 0.38 4.04 -4.16 0.10
C5 0.45 1.62 -0.24 -7.12 0.47 -2.84
C6 -0.23 0.67 -1.06 0.08 6.37 1.93
C7 -1.47 0.92 -1.75 -3.67 -0.21 -0.33
C8 -2.38 -0.04 -2.25 5.54 1.31 2.13
C9 -1.77 -1.40 -2.26 -4.20 -0.57 -2.75
C10 -1.68 -2.19 -1.20 2.39 -1.28 0.35
C11 -1.57 -1.67 0.19 4.92 -8.82 -0.51
C12 -0.10 -1.85 0.69 -17.97 1.05 -8.68
N13 0.83 -1.83 1.18 16.21 -0.01 8.08
H14 3.64 1.05 2.20 -0.04 0.52 0.52
H15 2.86 -0.38 2.42 -1.32 2.42 0.61
H16 2.71 0.94 3.81 -0.75 0.02 -2.61
H17 2.07 0.32 0.03 -0.40 2.89 0.73
H18 2.44 2.18 0.10 0.21 0.01 -0.28
H19 -0.23 2.54 -0.01 1.71 -1.50 -0.39
H20 0.17 -0.19 -1.29 2.52 -4.45 -0.87
H21 -1.93 1.91 -1.77 0.69 0.19 0.32
H22 -3.31 0.31 -2.62 -0.80 -0.28 -0.67
H23 -1.96 -1.92 -3.24 0.91 0.35 0.77
H24 -1.25 -3.24 -1.39 -0.91 1.31 0.45
H25 -1.99 -2.42 0.84 -1.15 0.14 0.48
H26 -1.85 -0.78 0.32 -2.28 6.96 1.20